Electron affinities of radicals (calculated, gas phase, 298.15 K, from a machine-learned potential, ±0.4 kcal/mol)

| radical | anion | electron affinity (kcal/mol) |
| --- | --- | --- |
| [NH]CC1CCN=N1 | [NH-]CC1CCN=N1 | 27.2 |